One bond to hydrogen stretched or pressed: calculated positions (Å) and forces (kcal/mol/Å, ±0.2); atoms in the order of the SMILES, hydrogens last

| molecule | bond | relaxed length (Å) | length (Å) | force on H, away from its neighbour (kcal/mol/Å) | energy above the relaxed shape (kcal/mol) |
| --- | --- | --- | --- | --- | --- |
| C=C(C)[C@@H](O)/C=C/C(=O)CC(C)=O | C10–H23 | 1.088 | 1.000 | 87.6 | 3.5 |

# C=C(C)[C@@H](O)/C=C/C(=O)CC(C)=O

| atom | x (Å) | y (Å) | z (Å) | Fx (kcal/mol/Å) | Fy (kcal/mol/Å) | Fz (kcal/mol/Å) |
| --- | --- | --- | --- | --- | --- | --- |
| C1 | 0.492 | 3.066 | 1.222 | -0.5 | 0.3 | 0.4 |
| C2 | -0.061 | 2.500 | 0.149 | 0.0 | -0.3 | 0.0 |
| C3 | -1.541 | 2.420 | -0.066 | 0.1 | 0.4 | -0.9 |
| C4 | 0.788 | 1.861 | -0.933 | -0.1 | -0.1 | 0.7 |
| O5 | 2.145 | 2.257 | -0.891 | 0.2 | 0.6 | -0.1 |
| C6 | 0.776 | 0.374 | -0.754 | -0.1 | 0.0 | -0.5 |
| C7 | 0.052 | -0.455 | -1.514 | 0.2 | -0.2 | 0.5 |
| C8 | -0.063 | -1.907 | -1.282 | -0.3 | 2.8 | 0.3 |
| O9 | -0.874 | -2.569 | -1.902 | 0.5 | -0.7 | 0.2 |
| C10 | 0.808 | -2.560 | -0.219 | -7.1 | 79.5 | 20.7 |
| C11 | 0.128 | -2.431 | 1.138 | 0.8 | 3.1 | 1.1 |
| C12 | -1.003 | -3.385 | 1.401 | -0.4 | 0.2 | 0.2 |
| O13 | 0.483 | -1.595 | 1.938 | -0.7 | -1.1 | -0.5 |
| H14 | 1.562 | 3.080 | 1.367 | 0.1 | 0.0 | -0.1 |
| H15 | -0.126 | 3.513 | 1.989 | 0.4 | -0.2 | -0.4 |
| H16 | -1.826 | 2.919 | -0.996 | 0.1 | -0.3 | 0.6 |
| H17 | -2.080 | 2.885 | 0.755 | -0.1 | 0.1 | 0.2 |
| H18 | -1.865 | 1.382 | -0.146 | 0.0 | -0.1 | 0.0 |
| H19 | 0.346 | 2.106 | -1.905 | -0.1 | 0.0 | -0.3 |
| H20 | 2.167 | 3.216 | -0.832 | 0.0 | -0.5 | -0.1 |
| H21 | 1.357 | 0.014 | 0.087 | 0.1 | -0.1 | 0.1 |
| H22 | -0.545 | -0.082 | -2.336 | -0.3 | 0.1 | -0.5 |
| H23 | 0.888 | -3.525 | -0.469 | 6.8 | -84.5 | -21.9 |
| H24 | 1.788 | -2.097 | -0.161 | 0.1 | 1.5 | 0.3 |
| H25 | -1.658 | -3.444 | 0.532 | 0.0 | 0.0 | 0.0 |
| H26 | -0.591 | -4.382 | 1.560 | 0.1 | -0.4 | -0.1 |
| H27 | -1.554 | -3.075 | 2.284 | 0.3 | -0.2 | -0.3 |